Conformers, calculated (isolated molecules, atoms numbered as in the SMILES, hydrogens last, machine-learned potential, ±0.4 kJ/mol)

C[C@@H]1[C@@H](COC(F)(F)F)C[C@@H]2CC[C@H](C)[C@]2(NO)C[C@@H]1Cl

conformer: shape | energy above the lowest (kJ/mol)
1: C2-C3-C4-O5 -180°; C3-C4-O5-C6 101°; C4-O5-C6-F7 64°; C14-C16-N17-O18 -57°; C16-N17-O18-H41 -122° | 0.0
2: C2-C3-C4-O5 61°; C3-C4-O5-C6 179°; C4-O5-C6-F7 60°; C14-C16-N17-O18 -51°; C16-N17-O18-H41 -129° | 2.1
3: C2-C3-C4-O5 -175°; C3-C4-O5-C6 -176°; C4-O5-C6-F7 -60°; C14-C16-N17-O18 -57°; C16-N17-O18-H41 -128° | 4.0
4: C2-C3-C4-O5 -171°; C3-C4-O5-C6 100°; C4-O5-C6-F7 64°; C14-C16-N17-O18 48°; C16-N17-O18-H41 128° | 6.5
5: C2-C3-C4-O5 -64°; C3-C4-O5-C6 177°; C4-O5-C6-F7 60°; C14-C16-N17-O18 173°; C16-N17-O18-H41 -132° | 8.1

CC(=O)Nc1cccc(/C=C/c2ccccc2)c1

1: C1-C2-N4-C5 177°; C2-N4-C5-C6 -179°; C8-C9-C10-C11 -177°; C10-C11-C12-C13 5° | 0.0
2: C1-C2-N4-C5 176°; C2-N4-C5-C6 -176°; C8-C9-C10-C11 18°; C10-C11-C12-C13 15° | 1.8
3: C1-C2-N4-C5 178°; C2-N4-C5-C6 2°; C8-C9-C10-C11 2°; C10-C11-C12-C13 2° | 2.1
4: C1-C2-N4-C5 -177°; C2-N4-C5-C6 -3°; C8-C9-C10-C11 167°; C10-C11-C12-C13 169° | 2.2
5: C1-C2-N4-C5 176°; C2-N4-C5-C6 5°; C8-C9-C10-C11 -174°; C10-C11-C12-C13 -179° | 2.4

CC(=O)Nc1cccc(/C=C\c2ccccc2)c1

1: C1-C2-N4-C5 176°; C2-N4-C5-C6 -2°; C8-C9-C10-C11 -146°; C10-C11-C12-C13 44° | 0.0
2: C1-C2-N4-C5 -177°; C2-N4-C5-C6 -1°; C8-C9-C10-C11 144°; C10-C11-C12-C13 141° | 0.1
3: C1-C2-N4-C5 -177°; C2-N4-C5-C6 -6°; C8-C9-C10-C11 41°; C10-C11-C12-C13 -145° | 3.3
4: C1-C2-N4-C5 -177°; C2-N4-C5-C6 -3°; C8-C9-C10-C11 -41°; C10-C11-C12-C13 -38° | 3.3
5: C1-C2-N4-C5 -178°; C2-N4-C5-C6 -3°; C8-C9-C10-C11 38°; C10-C11-C12-C13 -143° | 3.6

CS(=O)(=O)c1nnc(O)c2c(N)noc12

1: C1-S2-C5-N6 0°; N7-C8-O9-H19 0°; C10-C11-N12-H20 165° | 0.0
2: C1-S2-C5-N6 -114°; N7-C8-O9-H19 0°; C10-C11-N12-H20 -27° | 7.7
3: C1-S2-C5-N6 0°; N7-C8-O9-H19 167°; C10-C11-N12-H20 -65° | 29.8